Calculated enthalpies of homolysis (isolated molecules, 298.15 K, some bonds left out, from a machine-learned potential, ±2 kJ/mol)

**CCCC(C)N[N+](=O)[O-]**

bond	radicals formed	enthalpy of homolysis (kJ/mol)
N-N	CCCC(C)[NH] + O=[N+][O-]	217
C-C	[CH2]CC + C[CH]N[N+](=O)[O-]	351
C-C	CCC[CH]N[N+](=O)[O-] + methyl radical, [CH3]	354
C-C	methyl radical, [CH3] + [CH2]CC(C)N[N+](=O)[O-]	373
C-C	ethyl radical, [CH2]C + [CH2]C(C)N[N+](=O)[O-]	374
C-N	C[CH]CCC + [NH][N+](=O)[O-]	383
C-H	CCC[C](C)N[N+](=O)[O-] + hydrogen atom, [H]	400
C-H	C[CH]CC(C)N[N+](=O)[O-] + hydrogen atom, [H]	413
C-H	CC[CH]C(C)N[N+](=O)[O-] + hydrogen atom, [H]	417
N-H	CCCC(C)[N][N+](=O)[O-] + hydrogen atom, [H]	419
C-H	[CH2]CCC(C)N[N+](=O)[O-] + hydrogen atom, [H]	425
C-H	[CH2]C(CCC)N[N+](=O)[O-] + hydrogen atom, [H]	431

**CCCC(C)O[N+](=O)[O-]**

bond	radicals formed	enthalpy of homolysis (kJ/mol)
N-O	CCCC(C)[O] + O=[N+][O-]	179
C-O	C[CH]CCC + [O][N+](=O)[O-]	355
C-C	ethyl radical, [CH2]C + [CH2]C(C)O[N+](=O)[O-]	376
C-C	methyl radical, [CH3] + [CH2]CC(C)O[N+](=O)[O-]	376
C-H	C[CH]CC(C)O[N+](=O)[O-] + hydrogen atom, [H]	414
C-H	CC[CH]C(C)O[N+](=O)[O-] + hydrogen atom, [H]	418
C-H	[CH2]CCC(C)O[N+](=O)[O-] + hydrogen atom, [H]	424
C-H	[CH2]C(CCC)O[N+](=O)[O-] + hydrogen atom, [H]	430

**CCCC(C)P(=O)(OC)OC**

bond	radicals formed	enthalpy of homolysis (kJ/mol)
C-C	[CH2]CC + C[CH]P(=O)(OC)OC	360
C-C	CCC[CH]P(=O)(OC)OC + methyl radical, [CH3]	363
C-C	ethyl radical, [CH2]C + [CH2]C(C)P(=O)(OC)OC	366
C-P	C[CH]CCC + CO[P](=O)OC	373
C-O	CCCC(C)P([O])(=O)OC + methyl radical, [CH3]	373
C-C	methyl radical, [CH3] + [CH2]CC(C)P(=O)(OC)OC	373
C-H	CCC[C](C)P(=O)(OC)OC + hydrogen atom, [H]	393
C-H	CC[CH]C(C)P(=O)(OC)OC + hydrogen atom, [H]	408
C-H	C[CH]CC(C)P(=O)(OC)OC + hydrogen atom, [H]	412
C-H	[CH2]OP(=O)(OC)C(C)CCC + hydrogen atom, [H]	413
C-H	[CH2]C(CCC)P(=O)(OC)OC + hydrogen atom, [H]	422
C-H	[CH2]CCC(C)P(=O)(OC)OC + hydrogen atom, [H]	425
O-P	CCCC(C)[P](=O)OC + methoxy radical, C[O]	456

**CCCCC(C)Br**

bond	radicals formed	enthalpy of homolysis (kJ/mol)
C-Br	C[CH]CCCC + bromine atom, [Br]	300
C-C	[CH2]CC + [CH2]C(C)Br	365
C-C	ethyl radical, [CH2]C + [CH2]CC(C)Br	372
C-C	[CH2]CCC + C[CH]Br	373
C-C	methyl radical, [CH3] + [CH2]CCC(C)Br	375
C-C	CCCC[CH]Br + methyl radical, [CH3]	375
C-H	CCC[CH]C(C)Br + hydrogen atom, [H]	401
C-H	CCCC[C](C)Br + hydrogen atom, [H]	407
C-H	C[CH]CCC(C)Br + hydrogen atom, [H]	413
C-H	CC[CH]CC(C)Br + hydrogen atom, [H]	415
C-H	[CH2]C(Br)CCCC + hydrogen atom, [H]	417
C-H	[CH2]CCCC(C)Br + hydrogen atom, [H]	424

**CCCCC(C)C(=O)O**

bond	radicals formed	enthalpy of homolysis (kJ/mol)
C-C	[CH2]CCC + C[CH]C(=O)O	342
C-C	CCCC[CH]C(=O)O + methyl radical, [CH3]	349
C-C	ethyl radical, [CH2]C + [CH2]CC(C)C(=O)O	372
C-C	methyl radical, [CH3] + [CH2]CCC(C)C(=O)O	375
C-C	[CH2]CC + [CH2]C(C)C(=O)O	375
C-H	CCCC[C](C)C(=O)O + hydrogen atom, [H]	381
C-C	C[CH]CCCC + O=[C]O	383
C-H	C[CH]CCC(C)C(=O)O + hydrogen atom, [H]	413
C-H	CC[CH]CC(C)C(=O)O + hydrogen atom, [H]	415
C-H	CCC[CH]C(C)C(=O)O + hydrogen atom, [H]	417
C-H	[CH2]CCCC(C)C(=O)O + hydrogen atom, [H]	425
C-H	[CH2]C(CCCC)C(=O)O + hydrogen atom, [H]	428
O-H	CCCCC(C)C([O])=O + hydrogen atom, [H]	457
C-O	CCCCC(C)[C]=O + hydroxyl radical, [OH]	458

**CCCCC(C)C(C)C**

bond	radicals formed	enthalpy of homolysis (kJ/mol)
C-C	C[CH]CCCC + isopropyl radical, C[CH]C	352
C-C	[CH2]CCC + C[CH]C(C)C	359
C-C	C[CH]C(C)CCCC + methyl radical, [CH3]	362
C-C	CCCC[CH]C(C)C + methyl radical, [CH3]	365
C-C	[CH2]CC + [CH2]C(C)C(C)C	368
C-C	ethyl radical, [CH2]C + [CH2]CC(C)C(C)C	369
C-C	methyl radical, [CH3] + [CH2]CCC(C)C(C)C	374
C-H	CCCCC(C)[C](C)C + hydrogen atom, [H]	400
C-H	CCCC[C](C)C(C)C + hydrogen atom, [H]	404
C-H	CCC[CH]C(C)C(C)C + hydrogen atom, [H]	411
C-H	CC[CH]CC(C)C(C)C + hydrogen atom, [H]	412
C-H	C[CH]CCC(C)C(C)C + hydrogen atom, [H]	413
C-H	[CH2]C(CCCC)C(C)C + hydrogen atom, [H]	421
C-H	[CH2]C(C)C(C)CCCC + hydrogen atom, [H]	423
C-H	[CH2]CCCC(C)C(C)C + hydrogen atom, [H]	424

**CCCCC(C)CC**

bond	radicals formed	enthalpy of homolysis (kJ/mol)
C-C	C[CH]CCCC + ethyl radical, [CH2]C	361
C-C	[CH2]CCC + C[CH]CC	362
C-C	CC[CH]CCCC + methyl radical, [CH3]	366
C-C	ethyl radical, [CH2]C + [CH2]CC(C)CC	369
C-C	[CH2]CC + [CH2]C(C)CC	370
C-C	[CH2]C(C)CCCC + methyl radical, [CH3]	372
C-C	methyl radical, [CH3] + [CH2]CCC(C)CC	374
C-H	CCCC[C](C)CC + hydrogen atom, [H]	406
C-H	C[CH]C(C)CCCC + hydrogen atom, [H]	411
C-H	CCC[CH]C(C)CC + hydrogen atom, [H]	412
C-H	CC[CH]CC(C)CC + hydrogen atom, [H]	412
C-H	C[CH]CCC(C)CC + hydrogen atom, [H]	413
C-H	[CH2]CC(C)CCCC + hydrogen atom, [H]	422
C-H	[CH2]C(CC)CCCC + hydrogen atom, [H]	423
C-H	[CH2]CCCC(C)CC + hydrogen atom, [H]	425

**CCCCC(C)Cc1ccccc1**

bond	radicals formed	enthalpy of homolysis (kJ/mol)
C-C	C[CH]CCCC + benzyl radical, [CH2]c1ccccc1	318
C-C	[CH2]CCC + C[CH]Cc1ccccc1	368
C-C	ethyl radical, [CH2]C + [CH2]CC(C)Cc1ccccc1	368
C-H	CCCCC(C)[CH]c1ccccc1 + hydrogen atom, [H]	370
C-C	CCCC[CH]Cc1ccccc1 + methyl radical, [CH3]	371
C-C	[CH2]CC + [CH2]C(C)Cc1ccccc1	371
C-C	methyl radical, [CH3] + [CH2]CCC(C)Cc1ccccc1	374
C-H	CCCC[C](C)Cc1ccccc1 + hydrogen atom, [H]	406
C-H	CCC[CH]C(C)Cc1ccccc1 + hydrogen atom, [H]	411
C-H	C[CH]CCC(C)Cc1ccccc1 + hydrogen atom, [H]	411
C-H	CC[CH]CC(C)Cc1ccccc1 + hydrogen atom, [H]	411
C-H	[CH2]CCCC(C)Cc1ccccc1 + hydrogen atom, [H]	424
C-H	[CH2]C(CCCC)Cc1ccccc1 + hydrogen atom, [H]	425
C-C	[CH2]C(C)CCCC + phenyl radical, [c]1ccccc1	432
C-H	CCCCC(C)Cc1[c]cccc1 + hydrogen atom, [H]	470
C-H	CCCCC(C)Cc1c[c]ccc1 + hydrogen atom, [H]	470
C-H	CCCCC(C)Cc1cc[c]cc1 + hydrogen atom, [H]	472